Effects of one substituent (computed, isolated molecules, 298.15 K, machine-learned potential, ±2 kJ/mol):

Bond dissociation enthalpy:

{"substituent": "phenyl", "molecule": "OCC(CO)c1ccccc1", "product": "[OH] + [CH2]C(CO)c1ccccc1", "bond_dissociation_enthalpy_kj_per_mol": 395.1}
{"substituent": "allyl", "molecule": "C=CCC(CO)CO", "product": "[CH2]C(CO)CC=C + [OH]", "bond_dissociation_enthalpy_kj_per_mol": 399.6}
{"substituent": "trimethylsilyl", "molecule": "C[Si](C)(C)C(CO)CO", "product": "[CH2]C(CO)[Si](C)(C)C + [OH]", "bond_dissociation_enthalpy_kj_per_mol": 387.8}
{"substituent": "H", "molecule": "OCCCO", "product": "[OH] + [CH2]CCO", "bond_dissociation_enthalpy_kj_per_mol": 401.1}
{"substituent": "methoxymethyl", "molecule": "COCC(CO)CO", "product": "[CH2]C(CO)COC + [OH]", "bond_dissociation_enthalpy_kj_per_mol": 397.6}
{"substituent": "2-hydroxyethyl", "molecule": "OCCC(CO)CO", "product": "[CH2]C(CO)CCO + [OH]", "bond_dissociation_enthalpy_kj_per_mol": 392.4}
{"substituent": "4-aminophenyl", "molecule": "Nc1ccc(C(CO)CO)cc1", "product": "[CH2]C(CO)c1ccc(N)cc1 + [OH]", "bond_dissociation_enthalpy_kj_per_mol": 395.2}
{"substituent": "trifluoromethyl", "molecule": "OCC(CO)C(F)(F)F", "product": "[OH] + [CH2]C(CO)C(F)(F)F", "bond_dissociation_enthalpy_kj_per_mol": 398.0}

{"substituent": "methoxycarbonyl", "molecule": "COC(=O)c1ccc(CN)[nH]1", "product": "COC(=O)C1=CC=C(CN)[N]1 + [H]", "bond_dissociation_enthalpy_kj_per_mol": 410.6}
{"substituent": "hydroxymethyl", "molecule": "NCc1ccc(CO)[nH]1", "product": "NCC1=CC=C(CO)[N]1 + [H]", "bond_dissociation_enthalpy_kj_per_mol": 377.2}
{"substituent": "propynyl", "molecule": "CC#Cc1ccc(CN)[nH]1", "product": "CC#CC1=CC=C(CN)[N]1 + [H]", "bond_dissociation_enthalpy_kj_per_mol": 378.2}
{"substituent": "isopropyl", "molecule": "CC(C)c1ccc(CN)[nH]1", "product": "CC(C)C1=CC=C(CN)[N]1 + [H]", "bond_dissociation_enthalpy_kj_per_mol": 378.1}
{"substituent": "chloro", "molecule": "NCc1ccc(Cl)[nH]1", "product": "NCC1=CC=C(Cl)[N]1 + [H]", "bond_dissociation_enthalpy_kj_per_mol": 369.7}
{"substituent": "methyl", "molecule": "Cc1ccc(CN)[nH]1", "product": "CC1=CC=C(CN)[N]1 + [H]", "bond_dissociation_enthalpy_kj_per_mol": 375.9}
{"substituent": "formyl", "molecule": "NCc1ccc(C=O)[nH]1", "product": "NCC1=CC=C(C=O)[N]1 + [H]", "bond_dissociation_enthalpy_kj_per_mol": 407.1}
{"substituent": "aminomethyl", "molecule": "NCc1ccc(CN)[nH]1", "product": "NCC1=CC=C(CN)[N]1 + [H]", "bond_dissociation_enthalpy_kj_per_mol": 384.6}

Proton affinity:

{"substituent": "fluoro", "molecule": "O=[N+]([O-])CNS(=O)(=O)c1cccc(F)c1", "product": "O=[N+]([O-])CNS(=O)(=[OH+])c1cccc(F)c1", "proton_affinity_kj_per_mol": 795.8}
{"substituent": "ethyl", "molecule": "CCc1cccc(S(=O)(=O)NC[N+](=O)[O-])c1", "product": "CCc1cccc(S(=O)(=[OH+])NC[N+](=O)[O-])c1", "proton_affinity_kj_per_mol": 815.3}
{"substituent": "acetoxy", "molecule": "CC(=O)Oc1cccc(S(=O)(=O)NC[N+](=O)[O-])c1", "product": "CC(=O)Oc1cccc(S(=O)(=[OH+])NC[N+](=O)[O-])c1", "proton_affinity_kj_per_mol": 819.2}
{"substituent": "H", "molecule": "O=[N+]([O-])CNS(=O)(=O)c1ccccc1", "product": "O=[N+]([O-])CNS(=O)(=[OH+])c1ccccc1", "proton_affinity_kj_per_mol": 810.0}
{"substituent": "nitro", "molecule": "O=[N+]([O-])CNS(=O)(=O)c1cccc([N+](=O)[O-])c1", "product": "O=[N+]([O-])CNS(=O)(=[OH+])c1cccc([N+](=O)[O-])c1", "proton_affinity_kj_per_mol": 778.1}
{"substituent": "dimethylamino", "molecule": "CN(C)c1cccc(S(=O)(=O)NC[N+](=O)[O-])c1", "product": "CN(C)c1cccc(S(=O)(=[OH+])NC[N+](=O)[O-])c1", "proton_affinity_kj_per_mol": 808.6}
{"substituent": "cyano", "molecule": "N#Cc1cccc(S(=O)(=O)NC[N+](=O)[O-])c1", "product": "N#Cc1cccc(S(=O)(=[OH+])NC[N+](=O)[O-])c1", "proton_affinity_kj_per_mol": 778.0}
{"substituent": "mercapto", "molecule": "O=[N+]([O-])CNS(=O)(=O)c1cccc(S)c1", "product": "O=[N+]([O-])CNS(=O)(=[OH+])c1cccc(S)c1", "proton_affinity_kj_per_mol": 807.6}